# Computed electron affinities of radicals (isolated molecules, 298.15 K, machine-learned potential, ±1.9 kJ/mol)

| radical | anion | electron affinity (kJ/mol) |
| --- | --- | --- |
| C=CC([O])C(F)(F)F | C=CC([O-])C(F)(F)F | 275 |